Computed reaction enthalpies from bond strengths (isolated molecules, 298.15 K, bond dissociation enthalpies in kcal/mol, ±0.5 kcal/mol):

NCC1CCCC1Cl + chloromethane (CCl) → CCC1CCCC1Cl + NCl; broken C-N in NCC1CCCC1Cl 86.6, C-Cl in chloromethane (CCl) 83.6; formed C-C in CCC1CCCC1Cl 90.0, N-Cl in NCl 61.3; ΔH 170.2 - 151.3 = 18.9 kcal/mol

CCC(=O)CCN + chloromethane (CCl) → CCCC(=O)CCN + hydrogen chloride (Cl); broken C-H in CCC(=O)CCN 101.7, C-Cl in chloromethane (CCl) 83.6; formed C-C in CCCC(=O)CCN 89.5, H-Cl in hydrogen chloride (Cl) 103.0; ΔH 185.3 - 192.5 = -7.2 kcal/mol

COCC(N)CC=O + chloromethane (CCl) → propanal (CCC=O) + COCC(N)Cl; broken C-C in COCC(N)CC=O 76.7, C-Cl in chloromethane (CCl) 83.6; formed C-C in propanal (CCC=O) 83.5, C-Cl in COCC(N)Cl 81.5; ΔH 160.3 - 165.0 = -4.7 kcal/mol